**Conformers, computed (isolated molecules, atoms numbered as in the SMILES, hydrogens last, from a machine-learned potential, ±0.4 kJ/mol)**

**C=C/C=C(\C(=O)Cl)C(F)(F)F**

| conformer | shape | relative energy (kJ/mol) |
| --- | --- | --- |
| 1 | C1-C2-C3-C4 180°; C3-C4-C5-O6 31°; C3-C4-C8-F9 -137° | 0.00 |
| 2 | C1-C2-C3-C4 180°; C3-C4-C5-O6 -137°; C3-C4-C8-F9 -18° | 5.44 |
| 3 | C1-C2-C3-C4 42°; C3-C4-C5-O6 -117°; C3-C4-C8-F9 -12° | 18.66 |

**C=C/C=C(/C(=O)Cl)c1cccs1**

| conformer | shape | relative energy (kJ/mol) |
| --- | --- | --- |
| 1 | C1-C2-C3-C4 179°; C3-C4-C5-O6 -4°; C3-C4-C8-C9 -82° | 0.00 |
| 2 | C1-C2-C3-C4 29°; C3-C4-C5-O6 175°; C3-C4-C8-C9 -118° | 16.05 |
| 3 | C1-C2-C3-C4 -29°; C3-C4-C5-O6 -177°; C3-C4-C8-C9 -65° | 16.40 |
| 4 | C1-C2-C3-C4 16°; C3-C4-C5-O6 8°; C3-C4-C8-C9 78° | 16.73 |

**C=C/C=C(\C(=O)Cl)c1cccs1**

| conformer | shape | relative energy (kJ/mol) |
| --- | --- | --- |
| 1 | C1-C2-C3-C4 179°; C3-C4-C5-O6 -107°; C3-C4-C8-C9 168° | 0.00 |
| 2 | C1-C2-C3-C4 -180°; C3-C4-C5-O6 -36°; C3-C4-C8-C9 -45° | 0.51 |
| 3 | C1-C2-C3-C4 -179°; C3-C4-C5-O6 109°; C3-C4-C8-C9 -27° | 8.47 |
| 4 | C1-C2-C3-C4 39°; C3-C4-C5-O6 -109°; C3-C4-C8-C9 167° | 12.74 |
| 5 | C1-C2-C3-C4 -40°; C3-C4-C5-O6 -67°; C3-C4-C8-C9 -37° | 18.06 |

**C=C/C=C(\C(=O)F)C1CCC1**

| conformer | shape | relative energy (kJ/mol) |
| --- | --- | --- |
| 1 | C1-C2-C3-C4 179°; C3-C4-C5-O6 14°; C3-C4-C8-C9 -15° | 0.00 |
| 2 | C1-C2-C3-C4 179°; C3-C4-C5-O6 -166°; C3-C4-C8-C9 -132° | 5.32 |
| 3 | C1-C2-C3-C4 -179°; C3-C4-C5-O6 -9°; C3-C4-C8-C9 -98° | 6.82 |
| 4 | C1-C2-C3-C4 179°; C3-C4-C5-O6 6°; C3-C4-C8-C9 -8° | 6.87 |
| 5 | C1-C2-C3-C4 180°; C3-C4-C5-O6 -180°; C3-C4-C8-C9 -53° | 7.90 |